# Electron affinities of radicals, calculated (gas phase, 298.15 K, ±1.9 kJ/mol)

| radical | anion | electron affinity (kJ/mol) |
| --- | --- | --- |
| COC(O)[CH]C(N)=O | COC(O)[CH-]C(N)=O | 212 |
| COC(O)C[CH]C(=O)O | COC(O)C[CH-]C(=O)O | 214 |
| COC(O)[CH]C(=O)O | COC(O)[CH-]C(=O)O | 229 |
| COC(O)([S])CC1CC1 | COC(O)([S-])CC1CC1 | 265 |
| COC([O])CC(F)(F)F | COC([O-])CC(F)(F)F | 275 |
| COC([O])CBr | COC([O-])CBr | 281 |
| COC([O])CC(N)=O | COC([O-])CC(N)=O | 304 |
| COC([O])CC(=O)O | COC([O-])CC(=O)O | 305 |
| COC(O)CC([NH])=O | COC(O)CC([NH-])=O | 332 |
| COC(O)CC([O])=O | COC(O)CC(=O)[O-] | 381 |
| COC(O)CCC([O])=O | COC(O)CCC(=O)[O-] | 381 |